Enthalpies of isomers, calculated (gas phase, 298.15 K)

**C10H14N4O4S (±0.3 kcal/mol)**

isomer: ΔH relative to the lowest isomer listed (kcal/mol)
O=S(=O)(NC1(/C=N\O)CCOCC1)c1cncnc1: 0.0
O=S(=O)(NC1(/C=N/O)CCOCC1)c1cncnc1: 0.6

**C13H14O2 (±0.7 kcal/mol)**

C=C/C=C(\CO)C(=O)c1ccc(C)cc1: 0.0
C#CCOC(=O)c1cccc(C(C)C)c1: 9.0